Bond dissociation enthalpy by substituent (calculated, gas phase, 298.15 K, machine-learned potential, ±0.5 kcal/mol)

{"substituent": "nitrooxy", "molecule": "CCCCC(C)O[N+](=O)[O-]", "product": "[CH2]CC + [CH2]C(C)O[N+](=O)[O-]", "bond_dissociation_enthalpy_kcal_per_mol": 90.2}
{"substituent": "hydroxy", "molecule": "CCCCC(C)O", "product": "[CH2]CC + [CH2]C(C)O", "bond_dissociation_enthalpy_kcal_per_mol": 89.5}
{"substituent": "hydroxymethyl", "molecule": "CCCCC(C)CO", "product": "[CH2]CC + [CH2]C(C)CO", "bond_dissociation_enthalpy_kcal_per_mol": 88.3}
{"substituent": "nitro", "molecule": "CCCCC(C)[N+](=O)[O-]", "product": "[CH2]CC + [CH2]C(C)[N+](=O)[O-]", "bond_dissociation_enthalpy_kcal_per_mol": 91.2}
{"substituent": "ethynyl", "molecule": "C#CC(C)CCCC", "product": "C#CC([CH2])C + [CH2]CC", "bond_dissociation_enthalpy_kcal_per_mol": 90.4}

{"substituent": "aminomethyl", "molecule": "C=CC(F)OC(=O)CCN", "product": "C=CC([O])F + NCC[C]=O", "bond_dissociation_enthalpy_kcal_per_mol": 96.4}
{"substituent": "propynyl", "molecule": "C=CC(F)OC(=O)CC#CC", "product": "C=CC([O])F + CC#CC[C]=O", "bond_dissociation_enthalpy_kcal_per_mol": 95.8}
{"substituent": "4-pyridyl", "molecule": "C=CC(F)OC(=O)Cc1ccncc1", "product": "C=CC([O])F + O=[C]Cc1ccncc1", "bond_dissociation_enthalpy_kcal_per_mol": 96.2}
{"substituent": "fluoro", "molecule": "C=CC(F)OC(=O)CF", "product": "C=CC([O])F + O=[C]CF", "bond_dissociation_enthalpy_kcal_per_mol": 95.4}
{"substituent": "difluoromethyl", "molecule": "C=CC(F)OC(=O)CC(F)F", "product": "C=CC([O])F + O=[C]CC(F)F", "bond_dissociation_enthalpy_kcal_per_mol": 97.3}